Isomers (calculated, isolated molecules, 298.15 K, from a machine-learned potential, ±0.2 kcal/mol)

C2H3NO4

isomer	ΔH relative to the lowest isomer listed (kcal/mol)
O=C(O)NC(=O)O	0.0
O=CCO[N+](=O)[O-]	142.4

C14H32NOPSi

isomer	ΔH relative to the lowest isomer listed (kcal/mol)
CP(C)[C@]1(C(C)(C)[Si](C)(C)C)C[C@H](CN)[C@@H](O)C1	0.0
CP(C)[C@]1(C(C)(C)[Si](C)(C)C)C[C@@H](CN)[C@@H](O)C1	2.1
CP(C)[C@]1(C(C)(C)[Si](C)(C)C)C[C@@H](CN)[C@H](O)C1	3.2
CP(C)[C@]1(C(C)(C)[Si](C)(C)C)C[C@H](CN)[C@H](O)C1	2.5

C9H9FO

isomer	ΔH relative to the lowest isomer listed (kcal/mol)
C=C(/C=C/c1ccco1)CF	0.0
C=C(/C=C\c1ccco1)CF	5.8

C8H11F3O2

isomer	ΔH relative to the lowest isomer listed (kcal/mol)
FC(F)(F)O[C@]12CCC[C@@H]1COC2	10.7
FC(F)(F)O[C@]12CCC[C@H]1COC2	0.0

C9H15NO2

isomer	ΔH relative to the lowest isomer listed (kcal/mol)
C=CCC/N=C(/CC(C)=O)OC	3.8
C=CCC/N=C(\CC(C)=O)OC	0.0

C11H14O2

isomer	ΔH relative to the lowest isomer listed (kcal/mol)
O[C@H](/C=C\c1ccco1)C1CCC1	1.7
O[C@H](/C=C/c1ccco1)C1CCC1	0.0

C7H10N2O2

isomer	ΔH relative to the lowest isomer listed (kcal/mol)
N#C[C@@H]1CC[C@@H]([N+](=O)[O-])CC1	0.0
N#C[C@@H]1CC[C@H]([N+](=O)[O-])CC1	0.2

C10H15ClO

isomer	ΔH relative to the lowest isomer listed (kcal/mol)
C=C[C@H](CCl)OC/C=C/C(=C)C	0.0
C=C[C@H](CCl)OC/C=C\C(=C)C	3.6